**Computed enthalpies of isomers (gas phase, 298.15 K, from a machine-learned potential, ±0.2 kcal/mol)**

C13H11NO3

isomer	enthalpy above the lowest of these (kcal/mol)
COC(=O)[C@H](C=O)/C=C/c1ccc(C#N)cc1	0.0
COC(=O)[C@H](C=O)/C=C\c1ccc(C#N)cc1	1.0

C8H18N2

isomer	enthalpy above the lowest of these (kcal/mol)
C[C@H]1CCC[C@@H](N(C)C)N1	0.0
C[C@H]1CCC[C@H](N(C)C)N1	1.3